Tautomeric equilibria (calculated, isolated molecules, 298.15 K, ±0.015 eV)

tautomer A: tautomer B | ΔH (A to B) (eV) | ΔG (A to B) (eV)
- CNC(=O)OCF: CN=C(O)OCF | 0.909 | 0.915
- CNC(=O)OCN: CN=C(O)OCN | 0.844 | 0.835
- CNC(=O)OCN(C)C: CN=C(O)OCN(C)C | 0.847 | 0.862
- CNC(=O)OCOC: CN=C(O)OCOC | 0.815 | 0.830